**Reaction energies (calculated, isolated molecules, 298.15 K, machine-learned potential, ±3 kJ/mol)**

reaction                                                 reaction enthalpy (kJ/mol)  ΔG (kJ/mol)
COCc1cnno1 + C ⇌ COC + Cc1cnno1                          9                           3
COCc1cnno1 + ClCl ⇌ COC(Cl)c1cnno1 + Cl                  -127                        -123
COCc1cnno1 + ClCl ⇌ COCc1onnc1Cl + Cl                    -100                        -96
COCc1cnno1 + ClCl ⇌ ClCOCc1cnno1 + Cl                    -130                        -125
COCc1cnno1 + O[N+](=O)[O-] ⇌ COCc1onnc1[N+](=O)[O-] + O  -86                         -78